Geometry (computed, gas phase, Å, at the energy minimum)

**Cl[C@@]12CCC[C@@H]1CCN2, C7H12ClN**

Rotational constants (GHz): 1.786, 1.454, 1.077

21
Cl[C@@]12CCC[C@@H]1CCN2
N -0.53 -0.25 1.49
H -0.86 -1.65 -2.34
C -0.53 -1.19 -1.41
Cl -1.70 2.04 0.63
H 0.67 1.77 -0.57
C 1.56 0.28 0.73
H 1.92 -0.73 0.52
C 0.57 -0.13 -1.64
H 1.13 -0.39 2.77
H -1.30 -0.24 2.15
C 0.73 0.27 2.00
H 0.63 1.28 2.41
H -2.12 0.28 -1.43
H 2.43 0.94 0.78
H 1.55 -0.56 -1.84
H -0.16 -1.97 -0.75
C 0.56 0.71 -0.36
C -0.83 0.45 0.28
H -2.38 -0.99 -0.22
C -1.62 -0.38 -0.71
H 0.29 0.49 -2.49

**CC(=O)[C@@H]1C[C@@H](C2CC2)CO1, C9H14O2**

Rotational constants (GHz): 2.126, 0.648, 0.582

25
CC(=O)[C@@H]1C[C@@H](C2CC2)CO1
H 0.46 2.07 1.76
C -0.96 2.90 0.29
C 1.50 -0.12 0.29
H 0.63 -2.32 -2.17
H 1.01 3.94 0.19
C 0.45 3.10 -0.19
H 2.15 0.12 -0.55
H -1.35 3.61 1.01
H -1.78 -0.38 0.81
H 2.01 0.16 1.22
H 0.66 2.84 -1.22
H -0.64 -3.56 -2.37
H -1.68 2.52 -0.41
H -0.21 0.56 -0.81
C 0.01 -3.05 -1.66
O 1.25 -1.53 0.29
C 0.12 1.96 0.74
C -0.71 -0.43 1.02
H 0.69 -3.75 -1.18
O -2.05 -2.27 -0.73
C -0.84 -2.35 -0.63
H -0.18 -2.53 1.37
C 0.14 0.56 0.23
H -0.55 -0.28 2.09
C -0.12 -1.77 0.59

**CC(=O)[C@@H]1C[C@H](C2CC2)CO1, C9H14O2**

Rotational constants (GHz): 2.664, 0.566, 0.519

25
CC(=O)[C@@H]1C[C@H](C2CC2)CO1
C 3.13 0.98 0.05
H 0.79 1.02 -1.32
C -1.68 -0.02 -0.72
H 1.91 -0.57 1.06
C 3.10 -0.27 -0.78
H -3.78 -1.62 1.57
C 0.63 0.44 -0.40
H -0.27 -1.44 0.12
H -2.23 -0.78 1.89
C 1.97 0.03 0.16
H 0.05 2.32 0.59
H -0.15 0.85 1.57
O -1.55 1.16 0.06
H 3.83 1.02 0.88
H 2.91 -0.16 -1.84
C -3.13 -0.80 1.27
C -0.22 1.26 0.55
H -1.97 0.25 -1.74
C -2.76 -0.94 -0.18
H -3.63 0.15 1.42
H 3.78 -1.07 -0.52
O -3.27 -1.77 -0.91
C -0.32 -0.72 -0.70
H -0.11 -1.24 -1.62
H 2.96 1.92 -0.45

**O=C(O)CC(=O)/C=C/[C@@H](O)CC(=O)O, C8H10O6**

Rotational constants (GHz): 2.385, 0.197, 0.189

24
O=C(O)CC(=O)/C=C/[C@@H](O)CC(=O)O
O 0.68 0.07 -2.66
H -0.96 2.64 -1.93
H 1.50 -1.12 1.84
O 0.02 -1.71 4.13
C 0.01 2.35 -2.36
H -0.25 -2.79 1.19
H 0.73 3.05 -1.92
C 0.29 0.74 -0.43
H 0.54 0.89 -4.16
H 0.20 0.14 3.19
O 0.31 1.68 -4.69
H 0.01 1.57 0.21
H -1.49 -1.58 1.49
C 0.56 -0.45 0.08
O -1.27 -3.40 3.43
O 0.16 0.38 2.26
C -0.05 2.65 -3.86
H -1.26 -3.57 4.39
C -0.53 -2.30 3.23
C -0.49 -1.91 1.78
O -0.41 3.73 -4.24
C 0.51 -0.77 1.54
C 0.35 0.96 -1.89
H 0.84 -1.26 -0.59

**O=C(O)CC(=O)/C=C\[C@@H](O)CC(=O)O, C8H10O6**

Rotational constants (GHz): 1.446, 0.285, 0.263

24
O=C(O)CC(=O)/C=C\[C@@H](O)CC(=O)O
H 2.89 -2.70 3.77
H -0.39 1.70 -0.89
C 1.99 -0.09 2.19
C 2.07 -1.55 2.55
H -1.69 -0.32 -0.22
O -2.98 2.00 -1.91
H -1.21 1.87 -3.00
C -1.72 0.06 -1.24
O 1.47 -2.44 2.00
H -4.78 0.90 -1.08
H 2.25 -1.00 -0.32
C 0.76 -0.02 -1.41
C -0.45 0.84 -1.57
O -0.45 1.28 -2.92
C -2.95 0.90 -1.40
O -4.04 0.30 -0.92
H -1.81 -0.80 -1.92
O 2.90 -1.76 3.59
H 1.13 -0.42 -2.35
C 1.00 0.15 1.06
H 2.99 0.24 1.91
O -0.03 0.75 1.28
C 1.39 -0.35 -0.27
H 1.68 0.47 3.06

**CC(=O)Oc1nc(C2CC2)co1, C8H9NO3**

Rotational constants (GHz): 2.332, 0.502, 0.465

21
CC(=O)Oc1nc(C2CC2)co1
C 2.92 -0.14 0.47
H -3.37 0.66 0.60
H -1.24 2.42 1.54
H -1.93 -2.00 -0.03
C 4.30 -0.27 -0.07
O 2.50 -0.55 1.51
H -3.69 -1.81 0.43
H 4.27 -0.79 -1.02
O 2.12 0.55 -0.43
H -4.02 -0.33 -1.59
C -0.79 1.67 0.92
C -3.02 -0.51 -1.25
C 0.84 0.70 -0.05
H 4.92 -0.81 0.64
C -2.61 0.10 0.07
H 4.72 0.72 -0.24
C -2.82 -1.39 -0.05
H -2.26 -0.55 -2.01
O 0.58 1.74 0.75
N -0.16 -0.01 -0.41
C -1.25 0.61 0.22